## Calculated conformers (isolated molecules, atoms numbered as in the SMILES, hydrogens last, ±0.4 kJ/mol)

### C#CC/C=C\[C@@H](O)[SiH3]

conformer  shape                                                    ΔE (kJ/mol)
1          C2-C3-C4-C5 91°; C4-C5-C6-O7 -25°; C5-C6-O7-H15 -48°     0.00
2          C2-C3-C4-C5 109°; C4-C5-C6-O7 140°; C5-C6-O7-H15 -55°    1.79
3          C2-C3-C4-C5 -128°; C4-C5-C6-O7 -39°; C5-C6-O7-H15 -54°   2.99
4          C2-C3-C4-C5 112°; C4-C5-C6-O7 151°; C5-C6-O7-H15 175°    5.23
5          C2-C3-C4-C5 -141°; C4-C5-C6-O7 -33°; C5-C6-O7-H15 -176°  8.01

### C#CC/C=C\[C@@H](O)c1ccc(Cl)cc1

conformer  shape                                                                    ΔE (kJ/mol)
1          C2-C3-C4-C5 105°; C4-C5-C6-O7 127°; C5-C6-O7-H21 -53°; C5-C6-C8-C9 67°   0.00
2          C2-C3-C4-C5 -121°; C4-C5-C6-O7 122°; C5-C6-O7-H21 -52°; C5-C6-C8-C9 67°  1.71
3          C2-C3-C4-C5 102°; C4-C5-C6-O7 131°; C5-C6-O7-H21 176°; C5-C6-C8-C9 87°   2.00
4          C2-C3-C4-C5 100°; C4-C5-C6-O7 132°; C5-C6-O7-H21 175°; C5-C6-C8-C9 -87°  2.01

### C=C(C)[C@@H](O)/C=C/C(C)(C)C

conformer  shape                                                                      ΔE (kJ/mol)
1          C1-C2-C4-O5 -11°; C2-C4-O5-H18 170°; C2-C4-C6-C7 120°; C6-C7-C8-C9 -122°   0.00
2          C1-C2-C4-O5 -136°; C2-C4-O5-H18 178°; C2-C4-C6-C7 121°; C6-C7-C8-C9 -122°  2.77
3          C1-C2-C4-O5 116°; C2-C4-O5-H18 -53°; C2-C4-C6-C7 109°; C6-C7-C8-C9 120°    3.05
4          C1-C2-C4-O5 127°; C2-C4-O5-H18 -62°; C2-C4-C6-C7 24°; C6-C7-C8-C9 119°     3.86
5          C1-C2-C4-O5 122°; C2-C4-O5-H18 71°; C2-C4-C6-C7 -132°; C6-C7-C8-C9 0°      5.44

### C=C(C)[C@@H](O)/C=C/C(C)C

conformer  shape                                                                     ΔE (kJ/mol)
1          C1-C2-C4-O5 -12°; C2-C4-O5-H17 170°; C2-C4-C6-C7 120°; C6-C7-C8-C9 118°   0.00
2          C1-C2-C4-O5 -11°; C2-C4-O5-H17 170°; C2-C4-C6-C7 118°; C6-C7-C8-C9 120°   0.91
3          C1-C2-C4-O5 128°; C2-C4-O5-H17 171°; C2-C4-C6-C7 121°; C6-C7-C8-C9 -121°  2.52
4          C1-C2-C4-O5 128°; C2-C4-O5-H17 170°; C2-C4-C6-C7 119°; C6-C7-C8-C9 -5°    3.40
5          C1-C2-C4-O5 -109°; C2-C4-O5-H17 58°; C2-C4-C6-C7 -126°; C6-C7-C8-C9 119°  3.77

### C=C(C)[C@@H](O)/C=C/C(F)(F)F

conformer  shape                                                                      ΔE (kJ/mol)
1          C1-C2-C4-O5 122°; C2-C4-O5-H18 -57°; C2-C4-C6-C7 -119°; C6-C7-C8-F9 121°   0.00
2          C1-C2-C4-O5 132°; C2-C4-O5-H18 -175°; C2-C4-C6-C7 -110°; C6-C7-C8-F9 120°  4.15
3          C1-C2-C4-O5 -16°; C2-C4-O5-H18 -53°; C2-C4-C6-C7 -122°; C6-C7-C8-F9 121°   4.28
4          C1-C2-C4-O5 128°; C2-C4-O5-H18 -60°; C2-C4-C6-C7 29°; C6-C7-C8-F9 -2°      6.03
5          C1-C2-C4-O5 131°; C2-C4-O5-H18 177°; C2-C4-C6-C7 117°; C6-C7-C8-F9 119°    7.90

### C=C(C)[C@@H](O)/C=C/C1CC1

conformer  shape                                                                     ΔE (kJ/mol)
1          C1-C2-C4-O5 -11°; C2-C4-O5-H17 171°; C2-C4-C6-C7 120°; C6-C7-C8-C9 -89°   0.00
2          C1-C2-C4-O5 118°; C2-C4-O5-H17 -57°; C2-C4-C6-C7 -120°; C6-C7-C8-C9 -91°  0.10
3          C1-C2-C4-O5 134°; C2-C4-O5-H17 170°; C2-C4-C6-C7 121°; C6-C7-C8-C9 88°    1.90
4          C1-C2-C4-O5 120°; C2-C4-O5-H17 -56°; C2-C4-C6-C7 -119°; C6-C7-C8-C9 -36°  2.94
5          C1-C2-C4-O5 128°; C2-C4-O5-H17 -62°; C2-C4-C6-C7 25°; C6-C7-C8-C9 -39°    6.08